A distorted molecule: computed positions (Å) and forces (eV/Å, ±0.009); atoms in the order of the SMILES, hydrogens last

CC(=O)O[C@@H]1C[C@@H]1/C=C\c1ccc(C#N)cc1

Energy above the relaxed shape: 2.368 eV

atom x y z Fx Fy Fz
C1 -1.126 1.828 3.714 3.149 -1.559 -1.920
C2 -1.211 0.659 2.715 0.159 0.922 -1.216
O3 -1.817 0.698 1.651 0.582 -0.199 1.681
O4 -0.394 -0.399 3.046 -1.476 1.956 0.340
C5 -0.466 -1.395 2.093 0.410 -1.543 0.865
C6 0.736 -2.294 2.211 -2.410 -2.966 -1.748
C7 0.522 -1.402 1.024 2.322 2.206 -0.669
C8 1.482 -0.173 0.909 -2.909 -1.981 -2.852
C9 1.644 0.567 -0.209 -1.123 -2.260 1.301
C10 0.895 0.354 -1.419 -2.010 1.219 -1.962
C11 1.500 0.583 -2.698 2.837 -0.245 4.697
C12 0.817 0.518 -3.810 -0.209 -0.353 -5.218
C13 -0.540 0.247 -3.853 -0.015 0.148 3.176
C14 -1.238 0.133 -5.011 -6.463 -0.548 -11.516
N15 -1.900 0.071 -6.149 5.207 0.425 9.000
C16 -1.230 0.137 -2.625 -0.196 -0.129 0.066
C17 -0.546 0.206 -1.425 2.972 0.065 -1.555
H18 -1.184 1.394 4.677 -0.231 0.119 1.145
H19 -1.840 2.543 3.436 -0.971 0.922 0.018
H20 -0.046 2.247 3.556 -1.960 -0.608 0.429
H21 -1.440 -1.819 1.894 -0.048 0.103 0.199
H22 0.506 -3.403 2.069 0.533 1.695 0.139
H23 1.484 -2.104 2.899 1.158 0.671 1.198
H24 0.224 -1.847 0.097 -0.036 -0.088 -0.334
H25 2.113 -0.018 1.681 1.777 0.520 2.567
H26 2.437 1.227 -0.173 1.396 1.478 -0.350
H27 2.605 0.729 -2.673 -1.027 0.029 -0.321
H28 1.336 0.592 -4.812 -0.567 0.085 1.300
H29 -2.313 0.010 -2.596 0.306 0.028 -0.217
H30 -1.030 0.196 -0.516 -1.157 -0.111 1.761